Calculated geometry and vibrations (isolated molecules, Å, at the energy minimum):

Cc1ccccc1[C@@H](O)N1C[C@@H]([N+](=O)[O-])SCC[C@H]1[Si](C)(C)C, C16H26N2O3SSi

Harmonic vibrations (cm^-1): 25, 31, 39, 42, 43, 52, 92, 97, 121, 151, 152, 162, 166, 172, 176, 180, 190, 203, 206, 214, 225, 227, 238, 261, 282, 302, 318, 343, 346, 378, 393, 418, 445, 471, 494, 532, 562, 575, 612, 632, 647, 671, 678, 684, 696, 703, 714, 742, 744, 757, 771, 778, 786, 803, 829, 856, 862, 866, 876, 892, 898, 916, 957, 972, 978, 1001, 1004, 1011, 1046, 1056, 1063, 1067, 1081, 1124, 1144, 1155, 1174, 1199, 1207, 1245, 1247, 1258, 1275, 1285, 1288, 1292, 1300, 1304, 1314, 1321, 1322, 1361, 1373, 1380, 1388, 1404, 1409, 1419, 1452, 1456, 1459, 1460, 1468, 1469, 1473, 1477, 1478, 1486, 1496, 1498, 1509, 1530, 1607, 1630, 1653, 3004, 3016, 3022, 3024, 3027, 3037, 3044, 3046, 3057, 3067, 3098, 3102, 3106, 3107, 3109, 3112, 3116, 3128, 3128, 3132, 3145, 3171, 3175, 3190, 3204, 3804
Zero-point energy: 254.4 kcal/mol
Entropy at 298.15 K (vibrations below 60 cm^-1 counted as 60): 710.8 J/(mol K)
Rotational constants (GHz): 0.301, 0.182, 0.143

49
C16H26N2O3SSi
O -3.0906 -3.3609 -0.2568
S -3.3889 -0.2616 0.1975
H -0.9838 4.8344 -0.7298
H -1.5232 3.3212 -0.0083
H -1.4747 1.3148 -1.0365
O -0.8128 0.5722 -2.7566
H 1.2923 5.1215 -0.8497
H 0.7210 -3.9055 2.4813
H 3.5884 4.2912 -1.1698
H -0.5600 -2.8030 2.9605
H -0.8496 -1.8839 -2.0179
C -1.0655 0.2123 1.6711
C 2.7578 3.6004 -1.2024
C -0.5482 0.8606 -1.3939
H -2.9103 -0.7424 -2.0439
H 2.7593 -0.2399 2.4567
C 1.8993 1.3757 -1.4595
H -2.9797 -0.3729 2.4738
C 1.4616 4.0663 -1.0200
C 2.9799 2.2467 -1.4279
H 2.8093 -3.1772 0.4308
C 2.1807 -2.3669 0.0574
C 2.1052 -1.0391 2.8089
H 1.4859 -0.6347 3.6112
C 0.0432 -3.1322 2.1127
H -2.1587 -1.6937 1.6651
H -1.6487 3.5549 -1.7447
C -1.0243 3.7571 -0.8746
H 2.0544 0.3144 -1.6094
H -0.6247 -3.6012 1.3891
H 1.6094 -2.7458 -0.7903
H 2.7339 -1.8185 3.2430
C -1.1227 -1.4886 -1.0375
C -2.6387 -1.2253 -1.1098
H -0.9666 -2.2814 -0.3105
C 0.5969 1.8401 -1.2726
H 2.8371 -1.5760 -0.3087
O -3.9804 -2.8303 -2.1633
H -1.3317 1.2531 1.4643
H -0.6801 0.1963 2.6963
H 3.9840 1.8728 -1.5705
N -0.2568 -0.3840 -0.6893
N -3.2963 -2.5897 -1.1833
H 0.8276 0.5373 0.7849
C 0.3642 3.2040 -1.0558
H 0.0318 0.4085 -3.1863
Si 1.0680 -1.7286 1.4128
C -2.3412 -0.6215 1.6257
C 0.0670 -0.2507 0.7368

Cc1ccccc1[C@@H](S[C@@]12CCCC[C@@H]1CCOC2)C(F)F, C18H24F2OS

Harmonic vibrations (cm^-1): 24, 32, 44, 68, 79, 91, 111, 138, 154, 160, 186, 188, 197, 216, 242, 267, 273, 302, 321, 328, 368, 384, 396, 419, 435, 461, 465, 508, 522, 530, 544, 566, 635, 655, 658, 693, 738, 767, 777, 792, 807, 813, 851, 875, 880, 884, 899, 918, 935, 950, 966, 994, 1002, 1002, 1009, 1029, 1046, 1059, 1062, 1070, 1079, 1107, 1124, 1130, 1136, 1142, 1156, 1170, 1178, 1188, 1199, 1210, 1228, 1235, 1246, 1254, 1280, 1289, 1305, 1312, 1318, 1324, 1338, 1349, 1350, 1366, 1375, 1380, 1389, 1393, 1398, 1398, 1405, 1417, 1421, 1478, 1482, 1489, 1491, 1493, 1499, 1504, 1506, 1509, 1516, 1527, 1624, 1654, 2982, 3000, 3005, 3027, 3029, 3033, 3041, 3049, 3053, 3076, 3080, 3082, 3087, 3088, 3092, 3098, 3107, 3109, 3110, 3127, 3173, 3186, 3196, 3207
Zero-point energy: 246.1 kcal/mol
Entropy at 298.15 K (vibrations below 60 cm^-1 counted as 60): 615.0 J/(mol K)
Rotational constants (GHz): 0.383, 0.207, 0.177

46
C18H24F2OS
C -2.8713 2.6982 -1.6433
H -0.1925 3.9273 1.0942
H 1.9232 -2.8263 -2.2723
H 0.5954 2.4215 2.7044
C -0.4258 -3.5497 -0.0817
C 1.4241 -1.8147 0.1214
C -0.8742 1.1024 1.8416
C 0.7539 -2.9394 0.6277
H -3.9084 3.0123 -1.5463
H -0.1766 -3.8667 -1.0951
C 2.9471 -1.8617 2.0026
H -0.7719 -0.6312 0.5634
H -1.7138 1.7434 2.1195
C -0.6089 2.6106 -0.5471
S 1.0396 0.6245 -1.2299
H -1.2582 -2.8465 -0.1562
O -2.8911 1.2837 -1.7380
C 2.5173 -1.2928 0.8113
C 0.2544 3.0286 0.6618
H 0.6663 -4.3481 2.2359
H -1.1441 1.2167 -2.8401
H 3.0219 -0.4238 0.4121
H -0.7718 0.3673 2.6403
C -2.0387 3.1552 -0.4609
F 1.2711 -1.4327 -3.5284
C -1.5843 0.7835 -1.9348
H 1.2312 1.3007 1.5161
H -2.2642 0.2660 0.4114
C 1.8228 -1.7416 -2.3297
H -0.7796 -4.4237 0.4602
F 3.0708 -1.2081 -2.3101
C 2.2748 -2.9619 2.5205
H 2.5916 -3.4065 3.4532
H 1.2499 3.3119 0.3200
C 0.9834 -1.1933 -1.1880
C 1.1896 -3.4905 1.8334
H -0.1660 3.0332 -1.4564
C -0.6679 1.0848 -0.7425
H -0.0381 -1.4942 -1.4124
H 3.7960 -1.4436 2.5247
H -2.5181 2.8253 0.4619
H -2.4662 3.1181 -2.5733
C 0.3855 1.9498 1.7439
H -1.6903 -0.2916 -2.0825
H -2.0038 4.2468 -0.4362
C -1.1838 0.3762 0.5235

Cc1ccccc1[C@@H](S[C@@]12CCCC[C@H]1CCOC2)C(F)F, C18H24F2OS

Harmonic vibrations (cm^-1): 27, 43, 63, 68, 80, 103, 138, 144, 155, 168, 184, 193, 212, 219, 274, 286, 290, 307, 318, 376, 384, 404, 421, 425, 440, 461, 490, 495, 515, 524, 550, 554, 581, 589, 642, 702, 740, 763, 777, 809, 819, 832, 856, 865, 873, 891, 896, 923, 936, 970, 987, 994, 1001, 1006, 1015, 1032, 1040, 1058, 1065, 1071, 1094, 1108, 1112, 1125, 1140, 1143, 1163, 1166, 1175, 1177, 1193, 1201, 1223, 1233, 1244, 1250, 1277, 1291, 1302, 1305, 1316, 1329, 1342, 1358, 1364, 1372, 1374, 1383, 1389, 1390, 1393, 1407, 1416, 1419, 1426, 1478, 1480, 1484, 1493, 1495, 1498, 1505, 1507, 1511, 1515, 1528, 1624, 1653, 2958, 2972, 2980, 3001, 3016, 3024, 3037, 3039, 3041, 3069, 3078, 3078, 3087, 3094, 3101, 3104, 3108, 3112, 3119, 3128, 3172, 3185, 3195, 3206
Zero-point energy: 246.3 kcal/mol
Entropy at 298.15 K (vibrations below 60 cm^-1 counted as 60): 606.5 J/(mol K)
Rotational constants (GHz): 0.389, 0.207, 0.192

46
C18H24F2OS
H -2.6325 -0.1553 4.0552
H 1.5861 0.9429 -2.7007
H -1.4228 2.4230 1.7317
C -0.5596 0.7372 0.8114
C 0.0849 -1.7583 -3.7639
H -1.4854 -4.0392 -1.8168
H 1.9195 3.6966 0.6992
C -0.7569 -2.8086 -3.4215
H 1.9103 0.1617 -0.7445
C 0.7517 -1.5051 -1.4665
C 2.8297 -1.5799 -0.0460
H -1.0521 2.2476 -0.5996
C -0.2270 1.5387 -0.4410
C -0.0910 -2.5637 -1.1289
H -0.2419 0.3054 3.5629
C 0.9541 3.1959 0.7139
H 0.1535 -1.4426 -4.7969
F 3.5807 -1.7579 -1.1658
H -0.1637 -2.8610 -0.0919
C -0.6074 1.7301 1.9888
S 0.7213 -0.5381 1.1917
H -3.1219 1.1395 2.9767
C -2.3636 0.3665 3.1362
C 0.8565 -1.0978 -2.8066
H 3.4378 -1.0626 0.6943
H 2.8184 -0.2536 -3.0677
C 1.7762 0.0129 -3.2396
C 0.6757 2.5469 2.0599
C -0.8397 -3.2191 -2.0970
C -1.0026 1.0426 3.2885
F 2.5409 -2.8152 0.4334
H 1.5117 1.9048 2.3393
H 1.6482 0.2112 -4.3015
H 0.1754 3.9371 0.4906
H -2.6508 0.8424 0.3884
H -0.1646 0.9001 -1.3197
C 1.5656 -0.8112 -0.3980
H -3.3846 -1.0128 1.8227
H -1.0313 1.7791 4.0943
H -1.8977 -0.6569 -0.1544
H 0.5785 3.3251 2.8206
H -1.7212 -1.4476 2.1721
C -1.9278 0.0650 0.6634
H -1.3424 -3.3019 -4.1848
C -2.3819 -0.6049 1.9577
O 0.9934 2.2408 -0.3395

Cc1ccccc1C[C@@H](Cc1nnc[nH]1)NO, C12H16N4O

Harmonic vibrations (cm^-1): 31, 44, 57, 77, 95, 132, 144, 157, 197, 221, 244, 280, 294, 325, 341, 367, 412, 451, 499, 518, 566, 585, 614, 641, 695, 731, 744, 752, 771, 778, 838, 839, 859, 887, 897, 922, 968, 971, 1002, 1008, 1009, 1029, 1032, 1041, 1059, 1074, 1089, 1108, 1134, 1154, 1177, 1199, 1211, 1230, 1250, 1254, 1274, 1320, 1334, 1344, 1358, 1379, 1390, 1396, 1421, 1442, 1476, 1482, 1496, 1497, 1504, 1507, 1530, 1532, 1586, 1627, 1654, 3035, 3037, 3057, 3062, 3097, 3110, 3120, 3129, 3172, 3176, 3191, 3206, 3276, 3457, 3594, 3832
Zero-point energy: 173.1 kcal/mol
Entropy at 298.15 K (vibrations below 60 cm^-1 counted as 60): 526.7 J/(mol K)
Rotational constants (GHz): 1.035, 0.232, 0.212

33
C12H16N4O
H -1.6945 2.2779 0.2632
C 0.4898 0.8699 0.9106
C -1.1844 1.9540 -0.6420
H -1.4989 -1.0325 1.8117
H 4.2277 -1.8842 0.6394
C 0.6243 -1.4078 2.0142
N -3.4429 2.2383 -1.6564
H -1.0324 -0.1492 -0.2261
H -1.0664 -2.1429 3.1064
H -0.5049 2.7573 -0.9338
C -3.2319 1.0888 -3.4761
O 1.4865 1.3147 -1.6889
C 3.2243 -1.7588 1.0211
C -2.2287 1.7515 -1.6836
H 0.9393 -0.5084 -1.3143
N -4.0849 1.8164 -2.8093
H -3.4247 0.6038 -4.4159
H 1.3837 1.6158 -2.5942
C -0.3594 0.7039 -0.3575
H 1.1935 1.6862 0.7489
N 0.4322 0.3428 -1.5441
H 3.1526 -3.6856 1.9675
C 1.2317 -0.3916 1.2579
C 1.3352 -2.5822 2.2558
H -1.2072 0.4914 -3.0145
N -2.0432 1.0197 -2.8174
C -0.7581 -1.2401 2.5841
C 2.6234 -2.7653 1.7643
C 2.5270 -0.5809 0.7739
H 0.8704 -3.3651 2.8411
H -0.1726 1.1662 1.7244
H 2.9878 0.2093 0.1947
H -0.7942 -0.4135 3.2948